Computed electron affinities of radicals (gas phase, 298.15 K, machine-learned potential, ±0.6 kcal/mol)

radical: anion; electron affinity (kcal/mol)
O=C([CH]OC(F)(F)F)Cc1cccs1: O=C([CH-]OC(F)(F)F)Cc1cccs1; 55.9
O=C([CH]c1cccs1)COC(F)(F)F: O=C([CH-]c1cccs1)COC(F)(F)F; 49.2
[O]C(=O)CC(=O)CCl: O=C([O-])CC(=O)CCl; 94.0
O=C(O)[CH]C(=O)CCl: O=C(O)[CH-]C(=O)CCl; 82.1
[CH2]C(=O)OCN=CCN(C)C: [CH2-]C(=O)OCN=CCN(C)C; 48.3
[CH2]C(=O)Oc1ccc(C(F)(F)F)nn1: [CH2-]C(=O)Oc1ccc(C(F)(F)F)nn1; 65.5
[CH2]C(=O)Cc1ccc(C)cc1: [CH2-]C(=O)Cc1ccc(C)cc1; 46.0
CC(=O)[CH]c1ccc(C)cc1: CC(=O)[CH-]c1ccc(C)cc1; 45.9
O=C[C]1CC(Cc2ccccc2)OC1=O: O=C[C-]1CC(Cc2ccccc2)OC1=O; 66.9
O=CC1=Nc2ccc(C=O)cc2[N]1: O=Cc1ccc2nc(C=O)[n-]c2c1; 95.0
[CH2]S(=O)(=O)c1ccc2cccc(C(N)=O)c2c1: [CH2-]S(=O)(=O)c1ccc2cccc(C(N)=O)c2c1; 60.5
CS(=O)(=O)c1ccc2cccc(C([NH])=O)c2c1: CS(=O)(=O)c1ccc2cccc(C([NH-])=O)c2c1; 80.3